Conformers of CO[C@]1(SC)CC[C@H](NN)[C@@](CC2CCC2)(OC(F)(F)F)C1, computed (isolated molecules, atoms numbered as in the SMILES, hydrogens last, ±0.1 kcal/mol)

conformer,shape,relative energy (kcal/mol)
1,C1-O2-C3-S4 59°; O2-C3-S4-C5 -96°; C7-C8-N9-N10 66°; C8-N9-N10-H35 -156°; C8-C11-C12-C13 50°; O2 on C3 equatorial; S4 on C3 axial; N9 on C8 axial; C12 on C11 equatorial; O17 on C11 axial,0.00
2,C1-O2-C3-S4 -65°; O2-C3-S4-C5 -45°; C7-C8-N9-N10 -61°; C8-N9-N10-H35 -155°; C8-C11-C12-C13 168°; O2 on C3 equatorial; S4 on C3 axial; N9 on C8 axial; C12 on C11 equatorial; O17 on C11 axial,0.73
3,C1-O2-C3-S4 65°; O2-C3-S4-C5 58°; C7-C8-N9-N10 68°; C8-N9-N10-H35 151°; C8-C11-C12-C13 51°; hydrogen bond N9-H···O2 2.09 Å,1.29
4,C1-O2-C3-S4 -169°; O2-C3-S4-C5 -47°; C7-C8-N9-N10 68°; C8-N9-N10-H35 -32°; C8-C11-C12-C13 168°; O2 on C3 equatorial; S4 on C3 axial; N9 on C8 axial; C12 on C11 equatorial; O17 on C11 axial,3.76
5,C1-O2-C3-S4 -172°; O2-C3-S4-C5 52°; C7-C8-N9-N10 70°; C8-N9-N10-H35 -32°; C8-C11-C12-C13 -161°; O2 on C3 equatorial; S4 on C3 axial; N9 on C8 axial; C12 on C11 equatorial; O17 on C11 axial,4.92